Reaction energies, computed (isolated molecules, 298.15 K, ±0.7 kcal/mol)

reaction: reaction enthalpy (kcal/mol)
CC(C)c1cccc(CO)c1 + ClCl -> CC(C)c1cccc(CO)c1Cl + Cl: -29.7
CC(C)c1cccc(CO)c1 + ClCl -> CC(C)c1cccc(C(O)Cl)c1 + Cl: -33.2
CC(C)c1cccc(CO)c1 + C -> CCC + Cc1cccc(CO)c1: 3.8
CC(C)c1cccc(CO)c1 + ClCl -> CC(CCl)c1cccc(CO)c1 + Cl: -28.9